**Calculated electron affinities of radicals (gas phase, 298.15 K, ±0.5 kcal/mol)**

{"radical": "COc1nc([O])co1", "anion": "COc1nc([O-])co1", "electron_affinity_kcal_per_mol": 43.6}
{"radical": "[CH2]S(=O)(=O)c1coc(OC)n1", "anion": "[CH2-]S(=O)(=O)c1coc(OC)n1", "electron_affinity_kcal_per_mol": 56.7}
{"radical": "[CH2]S(=O)(=O)c1coc(-c2ccccc2)n1", "anion": "[CH2-]S(=O)(=O)c1coc(-c2ccccc2)n1", "electron_affinity_kcal_per_mol": 57.8}